Computed conformers (gas phase, atoms numbered as in the SMILES, hydrogens last, ±0.004 eV)

ON[C@@H]1CNCOC1:

conformer: shape, ΔE (eV)
1: H9-O1-N2-C3 123°; O1-N2-C3-C4 179°; N2 on C3 equatorial, 0.000
2: H9-O1-N2-C3 127°; O1-N2-C3-C4 -72°; N2 on C3 equatorial, 0.004
3: H9-O1-N2-C3 127°; O1-N2-C3-C4 52°; N2 on C3 equatorial, 0.013
4: H9-O1-N2-C3 126°; O1-N2-C3-C4 180°, 0.029
5: H9-O1-N2-C3 -129°; O1-N2-C3-C4 -164°, 0.090

18
ON[C@@H]1CNCOC1 conformer 1, 0.000 eV
O -2.5689 -1.0553 -1.0127
N -1.7733 0.1452 -0.9848
C -0.7829 -0.0027 0.0729
C 0.0788 1.2507 0.0936
N 1.1002 1.0661 1.1155
C 1.9142 -0.0939 0.8167
O 1.1364 -1.2595 0.8744
C 0.1134 -1.2247 -0.1048
H -3.4572 -0.7147 -0.8911
H -1.2883 0.1177 -1.8779
H -1.3135 -0.0800 1.0210
H 0.5133 1.3989 -0.9098
H -0.5306 2.1201 0.3307
H 1.6836 1.8876 1.1970
H 2.6953 -0.1906 1.5657
H 2.3700 -0.0290 -0.1879
H 0.5626 -1.1901 -1.1096
H -0.4529 -2.1458 -0.0088

18
ON[C@@H]1CNCOC1 conformer 2, 0.004 eV
O -0.7349 -1.6459 2.3092
N 0.2676 -0.7125 1.8651
C -0.2883 0.0188 0.7349
C -0.3721 -0.8750 -0.4918
N -0.7798 -0.0363 -1.6109
C 0.1954 1.0071 -1.8370
O 0.2372 1.8751 -0.7317
C 0.6492 1.1817 0.4302
H -0.2566 -2.4773 2.3162
H 0.3386 -0.0673 2.6460
H -1.2869 0.4087 0.9528
H 0.6147 -1.3397 -0.6426
H -1.1072 -1.6610 -0.3359
H -0.9114 -0.5822 -2.4508
H -0.0973 1.6018 -2.6978
H 1.2095 0.5993 -1.9941
H 1.6677 0.7942 0.2986
H 0.6545 1.9105 1.2397

18
ON[C@@H]1CNCOC1 conformer 3, 0.013 eV
O 0.8615 -0.9613 -2.1765
N -0.3866 -1.3658 -1.5763
C -0.5917 -0.5956 -0.3550
C -0.4680 0.9161 -0.5153
N -0.6778 1.5081 0.8031
C 0.3226 1.0200 1.7301
O 0.1597 -0.3587 1.9343
C 0.3657 -1.0726 0.7271
H 1.3134 -1.7993 -2.2892
H -1.0775 -1.0616 -2.2548
H -1.6099 -0.8257 -0.0342
H 0.5193 1.1501 -0.9323
H -1.2296 1.2857 -1.2027
H -0.6366 2.5175 0.7549
H 0.1900 1.5041 2.6938
H 1.3482 1.1996 1.3615
H 1.3979 -0.9364 0.3847
H 0.1996 -2.1242 0.9468

18
ON[C@@H]1CNCOC1 conformer 4, 0.029 eV
O -0.6353 -1.7224 -2.2353
N -0.2791 -0.3718 -1.8816
C -0.7042 -0.1468 -0.5048
C -0.3054 1.2955 -0.1409
N 0.0938 1.4139 1.2552
C 1.2361 0.5801 1.5314
O 1.2670 -0.6304 0.7694
C -0.0429 -1.0943 0.4955
H -1.1536 -1.5947 -3.0318
H 0.7384 -0.3947 -1.8742
H -1.7873 -0.2754 -0.4795
H -1.1134 1.9912 -0.3519
H 0.5459 1.5956 -0.7555
H -0.6787 1.1615 1.8552
H 2.1535 1.1009 1.2604
H 1.2480 0.3499 2.5997
H 0.0497 -2.0908 0.0723
H -0.6325 -1.1671 1.4164

ON[C@@H]1CNc2cc(C(F)F)ccc2C1:

1: H16-O1-N2-C3 125°; O1-N2-C3-C4 176°; C7-C8-C9-F10 -141°, 0.000
2: H16-O1-N2-C3 128°; O1-N2-C3-C4 -77°; C7-C8-C9-F10 -145°, 0.007
3: H16-O1-N2-C3 -124°; O1-N2-C3-C4 -56°; C7-C8-C9-F10 -33°, 0.015
4: H16-O1-N2-C3 -125°; O1-N2-C3-C4 -171°; C7-C8-C9-F10 150°, 0.049
5: H16-O1-N2-C3 -126°; O1-N2-C3-C4 72°; C7-C8-C9-F10 149°, 0.054